# Computed conformers (isolated molecules, atoms numbered as in the SMILES, hydrogens last, ±0.1 kcal/mol)

## NC(=O)C/C(O)=C/C=O

conformer: shape, ΔE (kcal/mol)
1: H10-N1-C2-O3 -4°; N1-C2-C4-C5 -48°; C2-C4-C5-O6 72°; C4-C5-O6-H14 -179°; C5-C7-C8-O9 0°; hydrogen bond O6-H···O9 1.63 Å, 0.00
2: H10-N1-C2-O3 -2°; N1-C2-C4-C5 -106°; C2-C4-C5-O6 159°; C4-C5-O6-H14 178°; C5-C7-C8-O9 0°; hydrogen bond O6-H···O9 1.65 Å, 2.14
3: H10-N1-C2-O3 -1°; N1-C2-C4-C5 -135°; C2-C4-C5-O6 -46°; C4-C5-O6-H14 19°; C5-C7-C8-O9 180°; hydrogen bond O6-H···O3 1.78 Å, 6.09

## NC(=O)C/C(O)=C\C=O

1: H10-N1-C2-O3 -7°; N1-C2-C4-C5 -102°; C2-C4-C5-O6 -74°; C4-C5-O6-H14 17°; C5-C7-C8-O9 -15°; hydrogen bond N1-H···O9 2.24 Å, 0.00
2: H10-N1-C2-O3 -178°; N1-C2-C4-C5 -135°; C2-C4-C5-O6 -47°; C4-C5-O6-H14 19°; C5-C7-C8-O9 -180°; hydrogen bond O6-H···O3 1.78 Å, 2.15
3: H10-N1-C2-O3 -5°; N1-C2-C4-C5 -89°; C2-C4-C5-O6 -88°; C4-C5-O6-H14 177°; C5-C7-C8-O9 -12°; hydrogen bond N1-H···O9 1.98 Å, 2.57

## NC(=O)C/C(O)=C/CF

1: H10-N1-C2-O3 -175°; N1-C2-C4-C5 -133°; C2-C4-C5-O6 -51°; C4-C5-O6-H14 24°; C5-C7-C8-F9 123°; hydrogen bond O6-H···O3 1.83 Å, 0.00
2: H10-N1-C2-O3 4°; N1-C2-C4-C5 47°; C2-C4-C5-O6 -73°; C4-C5-O6-H14 174°; C5-C7-C8-F9 18°, 1.35
3: H10-N1-C2-O3 -173°; N1-C2-C4-C5 -48°; C2-C4-C5-O6 73°; C4-C5-O6-H14 -177°; C5-C7-C8-F9 -6°, 1.37
4: H10-N1-C2-O3 180°; N1-C2-C4-C5 -41°; C2-C4-C5-O6 72°; C4-C5-O6-H14 176°; C5-C7-C8-F9 15°, 1.45

## NC(=O)C/C(O)=C/CO

1: H10-N1-C2-O3 -3°; N1-C2-C4-C5 -48°; C2-C4-C5-O6 71°; C4-C5-O6-H14 -168°; C5-C7-C8-O9 -38°; hydrogen bond O6-H···O9 1.86 Å, 0.00
2: H10-N1-C2-O3 -177°; N1-C2-C4-C5 36°; C2-C4-C5-O6 -70°; C4-C5-O6-H14 -170°; C5-C7-C8-O9 -37°; hydrogen bond O6-H···O9 1.86 Å, 0.17
3: H10-N1-C2-O3 174°; N1-C2-C4-C5 46°; C2-C4-C5-O6 -72°; C4-C5-O6-H14 179°; C5-C7-C8-O9 2°; hydrogen bond O6-H···O9 1.79 Å, 0.72
4: H10-N1-C2-O3 -1°; N1-C2-C4-C5 -133°; C2-C4-C5-O6 -52°; C4-C5-O6-H14 24°; C5-C7-C8-O9 -112°; hydrogen bond O6-H···O3 1.84 Å, 1.20